Vibrations (computed, isolated molecules, harmonic)

CS[C@H]1CC[C@H](NC(C)=O)C[C@@H]1C(C)=O, C11H19NO2S

Vibrational wavenumbers, cm⁻¹: 36, 40, 49, 54, 66, 77, 108, 139, 143, 163, 170, 211, 224, 250, 253, 293, 335, 383, 385, 398, 438, 457, 474, 536, 601, 607, 630, 667, 736, 773, 814, 868, 898, 931, 953, 974, 982, 985, 998, 1011, 1018, 1029, 1060, 1064, 1114, 1120, 1143, 1147, 1183, 1196, 1234, 1262, 1268, 1294, 1305, 1316, 1339, 1353, 1358, 1377, 1384, 1392, 1402, 1408, 1416, 1472, 1476, 1480, 1483, 1489, 1493, 1494, 1498, 1504, 1545, 1741, 1767, 3008, 3026, 3029, 3033, 3039, 3048, 3053, 3057, 3063, 3079, 3094, 3096, 3109, 3138, 3140, 3150, 3154, 3162, 3646
Zero-point energy: 7.926 eV
Entropy at 298.15 K (vibrations below 60 cm^-1 counted as 60): 566.8 J/(mol K)
Rotational constants (GHz): 0.972, 0.280, 0.240

C=COCC(=C)Oc1ccccc1, C11H12O2

Vibrational wavenumbers, cm⁻¹: 25, 34, 66, 77, 107, 148, 251, 258, 308, 329, 400, 419, 494, 502, 548, 589, 623, 645, 705, 714, 745, 776, 836, 836, 844, 852, 916, 935, 978, 983, 990, 1002, 1004, 1022, 1042, 1059, 1064, 1090, 1172, 1180, 1244, 1256, 1264, 1286, 1316, 1344, 1359, 1418, 1443, 1455, 1488, 1510, 1530, 1642, 1645, 1680, 1719, 3011, 3051, 3182, 3185, 3186, 3193, 3204, 3209, 3212, 3214, 3276, 3287
Zero-point energy: 5.541 eV
Entropy at 298.15 K (vibrations below 60 cm^-1 counted as 60): 461.5 J/(mol K)
Rotational constants (GHz): 2.928, 0.315, 0.311

C[Si](C)(C)[C@]1([C@H](N)Cl)CS[C@H](Cl)C1, C8H17Cl2NSSi

Vibrational wavenumbers, cm⁻¹: 42, 58, 74, 106, 119, 141, 159, 184, 202, 205, 212, 220, 239, 245, 249, 256, 288, 326, 339, 381, 385, 451, 476, 551, 606, 649, 666, 685, 697, 700, 711, 749, 769, 779, 812, 832, 865, 866, 869, 896, 926, 972, 1024, 1053, 1109, 1164, 1184, 1232, 1242, 1259, 1283, 1290, 1291, 1293, 1300, 1312, 1349, 1431, 1458, 1462, 1466, 1470, 1476, 1478, 1486, 1494, 1673, 3021, 3026, 3031, 3057, 3073, 3100, 3104, 3105, 3107, 3113, 3115, 3117, 3126, 3136, 3139, 3537, 3625
Zero-point energy: 6.619 eV
Entropy at 298.15 K (vibrations below 60 cm^-1 counted as 60): 547.1 J/(mol K)
Rotational constants (GHz): 0.675, 0.349, 0.304

C[Si](C)(C)[C@]1([C@H](N)Cl)CS[C@@H](Cl)C1, C8H17Cl2NSSi

Vibrational wavenumbers, cm⁻¹: 41, 72, 86, 96, 123, 140, 166, 186, 187, 205, 216, 227, 240, 252, 258, 275, 285, 321, 338, 367, 380, 420, 521, 581, 603, 646, 654, 684, 696, 699, 705, 742, 769, 774, 776, 807, 863, 866, 868, 888, 926, 963, 1010, 1060, 1105, 1171, 1190, 1204, 1230, 1270, 1277, 1284, 1290, 1297, 1302, 1304, 1350, 1435, 1457, 1462, 1464, 1469, 1475, 1477, 1488, 1491, 1670, 3022, 3025, 3031, 3054, 3062, 3101, 3104, 3107, 3112, 3113, 3128, 3131, 3132, 3136, 3139, 3545, 3636
Zero-point energy: 6.616 eV
Entropy at 298.15 K (vibrations below 60 cm^-1 counted as 60): 543.5 J/(mol K)
Rotational constants (GHz): 0.671, 0.373, 0.339

C[Si](C)(C)[C@]1([C@@H](N)Cl)CS[C@H](Cl)C1, C8H17Cl2NSSi

Vibrational wavenumbers, cm⁻¹: 39, 58, 79, 104, 118, 146, 173, 179, 191, 202, 208, 214, 216, 243, 247, 260, 294, 300, 346, 379, 395, 444, 487, 498, 637, 656, 676, 685, 699, 700, 723, 760, 767, 778, 806, 830, 863, 864, 868, 895, 908, 972, 1031, 1046, 1098, 1170, 1182, 1236, 1246, 1257, 1266, 1288, 1291, 1298, 1303, 1314, 1352, 1441, 1457, 1462, 1464, 1469, 1473, 1480, 1482, 1495, 1663, 3024, 3026, 3032, 3050, 3060, 3102, 3104, 3106, 3114, 3115, 3116, 3118, 3120, 3143, 3160, 3503, 3607
Zero-point energy: 6.613 eV
Entropy at 298.15 K (vibrations below 60 cm^-1 counted as 60): 548.0 J/(mol K)
Rotational constants (GHz): 0.672, 0.365, 0.295

C#CC1=C[C@H]1NC(C)=O, C7H7NO

Vibrational wavenumbers, cm⁻¹: 20, 46, 64, 150, 181, 200, 320, 396, 427, 439, 497, 581, 606, 631, 633, 659, 686, 751, 942, 992, 1000, 1032, 1057, 1076, 1105, 1229, 1261, 1368, 1407, 1478, 1496, 1545, 1745, 1758, 2167, 3056, 3134, 3158, 3184, 3268, 3462, 3641
Zero-point energy: 3.276 eV
Entropy at 298.15 K (vibrations below 60 cm^-1 counted as 60): 410.7 J/(mol K)
Rotational constants (GHz): 3.345, 0.819, 0.757